## Enthalpies of isomers (calculated, isolated molecules, 298.15 K)

### C6H13F2O2P (±0.009 eV)

isomer                         ΔH relative to the lowest isomer listed (eV)
CP(C)[C@@H](O)[C@@H](O)CC(F)F  0.000
CP(C)[C@@H](O)[C@H](O)CC(F)F   0.033

### C15H19N5S2 (±0.014 eV)

isomer                                          ΔH relative to the lowest isomer listed (eV)
S[C@@]12CCCC[C@H]1N[C@H](CNc1nncc3ccncc13)S2    0.000
S[C@@]12CCCC[C@@H]1N[C@H](CNc1nncc3ccncc13)S2   0.008
S[C@@]12CCCC[C@H]1N[C@@H](CNc1nncc3ccncc13)S2   0.044
S[C@@]12CCCC[C@@H]1N[C@@H](CNc1nncc3ccncc13)S2  0.095

### C9H13F3O (±0.02 eV)

isomer                               ΔH relative to the lowest isomer listed (eV)
FC(F)(F)O[C@@H]1C[C@H]2CCC[C@@H]1C2  0.000
CC(C)C1=CCC[C@@H]1OC(F)(F)F          0.526
CC(C)CC(=O)/C=C/CC(F)(F)F            0.608

### C11H18FN2PS (±0.011 eV)

isomer                                 ΔH relative to the lowest isomer listed (eV)
CN(C)[C@@H]1CC[C@](F)(P(C)C)c2sncc21   0.000
CN(C)[C@@H]1CC[C@@](F)(P(C)C)c2sncc21  0.021

### C6H6BrFO (±0.018 eV)

isomer               ΔH relative to the lowest isomer listed (eV)
F[C@@H](Br)Cc1ccco1  0.000
C=C/C=C(\CF)C(=O)Br  0.403

### C3H7ClFN (±0.013 eV)

isomer          ΔH relative to the lowest isomer listed (eV)
NC[C@@H](F)CCl  0.000
NC[C@@H](Cl)CF  0.028

### C13H18N2O5S2 (±0.014 eV)

isomer                                                   ΔH relative to the lowest isomer listed (eV)
C#C[C@@]1(O)C[C@@]2(N(C)C[C@H](O)C=O)SCSC[C@@]2(NC=O)O1  0.000
C#C[C@@]1(O)C[C@]2(N(C)C[C@@H](O)C=O)SCSC[C@@]2(NC=O)O1  0.240
C#C[C@@]1(O)C[C@]2(N(C)C[C@H](O)C=O)SCSC[C@@]2(NC=O)O1   0.243
C#C[C@@]1(O)C[C@@]2(N(C)C[C@@H](O)C=O)SCSC[C@]2(NC=O)O1  0.247

### C9H12F2 (±0.009 eV)

isomer                ΔH relative to the lowest isomer listed (eV)
CC/C=C/C=C/C=C/C(F)F  0.000
CC/C=C/C=C\C=C\C(F)F  0.067
CC/C=C/C=C/C=C\C(F)F  0.085
CC/C=C/C=C\C=C/C(F)F  0.160